# Tautomers, computed (gas phase, 298.15 K, ±0.6 kcal/mol)

| tautomer A | tautomer B | ΔH (A to B) (kcal/mol) | ΔG (A to B) (kcal/mol) |
| --- | --- | --- | --- |
| COC(=O)CP(C)c1nccs1 | COC(O)=CP(C)c1nccs1 | 19.2 | 19.7 |
| COC(=O)CSc1cncc(Cl)c1 | COC(O)=CSc1cncc(Cl)c1 | 19.0 | 18.9 |
| COC(=O)C[Si](C)(C)c1c(F)ccc(C(F)F)c1SCS | COC(O)=C[Si](C)(C)c1c(F)ccc(C(F)F)c1SCS | 25.2 | 25.3 |
| COC(=O)C[Si](C)(C)c1nnsc1Br | COC(O)=C[Si](C)(C)c1nnsc1Br | 21.1 | 21.5 |